## Reaction energies, calculated (isolated molecules, 298.15 K, from a machine-learned potential, ±3 kJ/mol)

reaction	heat of reaction (kJ/mol)	Gibbs energy of reaction (kJ/mol)	log10 K
CC(C)CN(C=O)C[Si](C)(C)C + O -> CC(C)CNC[Si](C)(C)C + O=CO	41.7	33.6	-5.9
CC(C)CN(C=O)C[Si](C)(C)C + ClCl -> CC(C)CN(C=O)C[Si](C)(C)CCl + Cl	-113.4	-109.2	19.1
CC(C)CN(C=O)C[Si](C)(C)C + OO -> CC(C)CN(C[Si](C)(C)C)C(=O)O + O	-342.2	-335.5	58.8
CC(C)CN(C=O)C[Si](C)(C)C + C -> CC(C)C + CN(C=O)C[Si](C)(C)C	19.5	11.8	-2.1
CC(C)CN(C=O)C[Si](C)(C)C + ClCl -> CC(C)CN(C=O)C(Cl)[Si](C)(C)C + Cl	-132.1	-128.5	22.5